Acidities (computed, isolated molecules, 298.15 K, machine-learned potential, ±2 kJ/mol):

NC(=O)CNC(=O)c1cccc(F)c1:

ion formed,atom,deprotonation enthalpy (kJ/mol)
NC(=O)C[N-]C(=O)c1cccc(F)c1,N,1412.0
[NH-]C(=O)CNC(=O)c1cccc(F)c1,N,1444.0
NC(=O)[CH-]NC(=O)c1cccc(F)c1,C,1492.1

NCCC=CC=O:

ion formed,atom,deprotonation enthalpy (kJ/mol)
[NH-]CCC=CC=O,N,1608.5

O=C(F)Cc1ccncc1:

ion formed,atom,deprotonation enthalpy (kJ/mol)
O=C(F)[CH-]c1ccncc1,C,1393.8

CC(=O)NCNC(=O)C(N)C(=O)O:

ion formed,atom,deprotonation enthalpy (kJ/mol)
CC(=O)NCNC(=O)C(N)C(=O)[O-],O,1379.0
CC(=O)NCNC(=O)[C-](N)C(=O)O,C,1409.3
CC(=O)[N-]CNC(=O)C(N)C(=O)O,N,1433.6
CC(=O)NC[N-]C(=O)C(N)C(=O)O,N,1438.1
[CH2-]C(=O)NCNC(=O)C(N)C(=O)O,C,1516.9